Geometry and vibrations (calculated, isolated molecules, Å, at the energy minimum)

C#C/C=C\C=C, C6H6:

Vibrational wavenumbers, cm⁻¹: 124, 134, 256, 297, 421, 460, 619, 652, 681, 707, 798, 897, 932, 976, 982, 1032, 1164, 1254, 1317, 1395, 1471, 1616, 1679, 2153, 3148, 3167, 3177, 3192, 3246, 3463
Zero-point energy: 2.567 eV
Entropy at 298.15 K (vibrations below 60 cm^-1 counted as 60): 329.4 J/(mol K)
Rotational constants (GHz): 9.687, 1.998, 1.656

12
C#C/C=C\C=C
C 2.343 -1.548 0.768
C 1.267 -1.069 1.039
C 0.002 -0.518 1.387
C -0.759 0.207 0.543
C -0.402 0.522 -0.825
C -1.189 1.248 -1.629
H 3.289 -1.968 0.532
H -0.347 -0.704 2.393
H -1.707 0.584 0.906
H 0.544 0.141 -1.188
H -2.137 1.637 -1.280
H -0.904 1.469 -2.647

CC#C/C=C\OP(=O)(O)O, C5H7O4P:

Vibrational wavenumbers, cm⁻¹: 44, 65, 84, 96, 171, 180, 206, 256, 326, 345, 350, 406, 437, 454, 496, 514, 556, 677, 730, 773, 858, 913, 938, 972, 1053, 1060, 1066, 1087, 1105, 1200, 1315, 1338, 1414, 1430, 1487, 1491, 1669, 2293, 3047, 3127, 3128, 3199, 3228, 3700, 3858
Zero-point energy: 3.295 eV
Entropy at 298.15 K (vibrations below 60 cm^-1 counted as 60): 441.7 J/(mol K)
Rotational constants (GHz): 1.716, 1.016, 0.745

17
CC#C/C=C\OP(=O)(O)O
C 1.181 -0.028 2.599
C 0.290 0.642 1.659
C -0.488 1.111 0.859
C -1.404 1.550 -0.133
C -1.749 0.835 -1.212
O -1.306 -0.407 -1.557
P 0.122 -1.079 -1.324
O 0.217 -1.990 -0.196
O 0.322 -1.749 -2.733
O 1.149 0.111 -1.379
H 2.092 0.545 2.760
H 0.686 -0.165 3.558
H 1.439 -1.008 2.199
H -1.869 2.519 -0.028
H -2.474 1.203 -1.920
H 0.617 -2.657 -2.626
H 1.175 0.568 -0.526

CCc1cccc(CCS(C)(=O)=O)c1, C11H16O2S:

Vibrational wavenumbers, cm⁻¹: 32, 40, 53, 66, 136, 148, 184, 200, 225, 244, 294, 306, 320, 338, 406, 421, 462, 476, 507, 511, 560, 634, 675, 718, 724, 749, 793, 808, 864, 908, 920, 941, 944, 975, 988, 994, 998, 1018, 1040, 1078, 1093, 1117, 1149, 1179, 1183, 1197, 1228, 1271, 1277, 1318, 1342, 1349, 1353, 1360, 1370, 1379, 1413, 1448, 1461, 1462, 1478, 1489, 1497, 1505, 1515, 1528, 1636, 1656, 3034, 3045, 3049, 3059, 3061, 3085, 3109, 3115, 3119, 3122, 3164, 3164, 3171, 3174, 3178, 3196
Zero-point energy: 6.868 eV
Entropy at 298.15 K (vibrations below 60 cm^-1 counted as 60): 501.1 J/(mol K)
Rotational constants (GHz): 0.961, 0.432, 0.357

30
CCc1cccc(CCS(C)(=O)=O)c1
C -2.581 -1.783 1.001
C -2.896 -0.291 0.900
C -1.641 0.534 0.819
C -1.110 1.156 1.947
C 0.082 1.873 1.864
C 0.760 1.960 0.656
C 0.251 1.333 -0.483
C 1.023 1.351 -1.775
C 2.266 0.463 -1.750
S 1.932 -1.285 -1.602
C 1.738 -1.588 0.129
O 0.680 -1.559 -2.250
O 3.121 -1.971 -2.022
C -0.950 0.636 -0.389
H -3.494 -2.376 1.036
H -1.994 -2.111 0.143
H -2.004 -1.993 1.902
H -3.506 -0.109 0.015
H -3.483 0.022 1.764
H -1.634 1.088 2.891
H 0.477 2.365 2.742
H 1.686 2.519 0.594
H 1.355 2.367 -1.996
H 0.384 1.026 -2.594
H 2.814 0.523 -2.691
H 2.952 0.723 -0.942
H 0.903 -1.012 0.517
H 1.540 -2.655 0.205
H 2.668 -1.342 0.634
H -1.337 0.136 -1.269

N#C[C@@H]1OCOc2nn(C#N)nc21, C6H3N5O2:

Vibrational wavenumbers, cm⁻¹: 63, 87, 110, 149, 190, 251, 344, 372, 387, 423, 455, 476, 574, 585, 610, 625, 680, 749, 783, 876, 940, 960, 984, 1028, 1104, 1172, 1229, 1273, 1309, 1323, 1353, 1356, 1426, 1441, 1522, 1577, 1629, 2294, 2320, 3040, 3118, 3201
Zero-point energy: 2.752 eV
Entropy at 298.15 K (vibrations below 60 cm^-1 counted as 60): 416.5 J/(mol K)
Rotational constants (GHz): 1.673, 0.584, 0.470

16
N#C[C@@H]1OCOc2nn(C#N)nc21
N 2.367 -1.882 1.587
C 1.526 -1.091 1.547
C 0.422 -0.112 1.477
O -0.821 -0.726 1.797
C -1.302 -1.549 0.772
O -1.754 -0.798 -0.362
C -0.825 0.095 -0.703
N -0.802 0.771 -1.830
N 0.306 1.531 -1.666
C 0.705 2.406 -2.611
N 1.046 3.158 -3.422
N 0.978 1.381 -0.514
C 0.265 0.467 0.109
H 0.586 0.660 2.225
H -2.171 -2.065 1.156
H -0.527 -2.244 0.438